**Geometry (calculated, isolated molecules, Å, at the energy minimum)**

38
C12H22N2OS
H 0.821 2.295 -1.782
C 0.158 -0.279 0.843
N -1.678 1.096 1.500
H -1.174 1.265 -1.333
H -1.159 -2.639 0.055
H -0.417 2.749 0.131
C 1.674 2.316 0.184
H 2.278 -0.240 -0.923
C 1.609 1.763 -1.239
H 0.183 -1.407 -0.963
H 2.136 -3.315 1.481
H 1.343 -2.813 -0.027
H 2.080 3.328 0.139
S 1.713 -0.994 1.508
C -0.924 -1.097 1.575
H 1.397 -0.011 -2.409
C -1.254 -0.260 -2.834
H -2.210 0.053 -3.252
C 1.407 0.255 -1.351
H -2.005 -0.197 -0.829
C -1.034 -2.540 1.138
H 2.375 1.729 0.784
H -0.592 -1.141 2.618
H 0.154 1.029 2.512
H -2.672 -0.411 2.326
C 1.329 -2.721 1.062
C 0.146 -0.344 -0.709
C 0.310 2.385 0.865
H -1.194 -1.346 -2.919
H -1.980 1.482 0.614
H -1.873 -3.031 1.626
H 2.542 2.003 -1.753
N -2.142 -0.289 1.473
O 0.130 -3.234 1.582
H 0.328 3.132 1.659
H -0.469 0.167 -3.456
C -0.198 1.084 1.478
C -1.139 0.175 -1.377
SMILES: CC[C@H]1CCCC[C@H]2NN[C@H]3COCS[C@]123